Vibrations (calculated, isolated molecules, harmonic):

C=C/C=C(\C(=O)Br)c1ccc(C(F)(F)F)cc1, C12H8BrF3O

Harmonic vibrations (cm^-1): 4, 26, 36, 52, 74, 100, 129, 149, 186, 203, 238, 255, 312, 344, 368, 389, 409, 430, 430, 480, 535, 557, 585, 613, 639, 662, 695, 724, 758, 786, 850, 856, 885, 932, 952, 957, 977, 991, 1022, 1030, 1038, 1093, 1131, 1179, 1208, 1208, 1214, 1287, 1311, 1330, 1342, 1353, 1362, 1438, 1460, 1556, 1619, 1627, 1668, 1673, 1818, 3150, 3152, 3183, 3193, 3203, 3205, 3219, 3250
Zero-point energy: 4.655 eV
Entropy at 298.15 K (vibrations below 60 cm^-1 counted as 60): 543.0 J/(mol K)
Rotational constants (GHz): 0.584, 0.179, 0.149

C=C/C=C(/C(=O)Br)c1ccncc1, C10H8BrNO

Harmonic vibrations (cm^-1): 27, 51, 80, 96, 118, 194, 202, 210, 269, 346, 360, 385, 449, 458, 530, 558, 668, 678, 695, 727, 769, 780, 850, 888, 943, 962, 980, 983, 1004, 1008, 1029, 1087, 1098, 1109, 1188, 1242, 1247, 1254, 1325, 1356, 1377, 1440, 1460, 1530, 1594, 1627, 1647, 1675, 1803, 3152, 3174, 3179, 3182, 3192, 3198, 3210, 3250
Zero-point energy: 4.209 eV
Entropy at 298.15 K (vibrations below 60 cm^-1 counted as 60): 466.6 J/(mol K)
Rotational constants (GHz): 0.920, 0.353, 0.270

C=C/C=C(\C(=O)Br)c1ccncc1, C10H8BrNO

Harmonic vibrations (cm^-1): 27, 51, 67, 94, 134, 160, 187, 241, 313, 327, 348, 385, 408, 431, 528, 580, 657, 673, 679, 723, 755, 829, 881, 887, 932, 952, 962, 980, 1004, 1008, 1021, 1036, 1093, 1110, 1212, 1243, 1250, 1291, 1330, 1338, 1369, 1441, 1459, 1530, 1598, 1623, 1646, 1673, 1819, 3150, 3152, 3176, 3177, 3194, 3200, 3202, 3250
Zero-point energy: 4.202 eV
Entropy at 298.15 K (vibrations below 60 cm^-1 counted as 60): 468.2 J/(mol K)
Rotational constants (GHz): 0.655, 0.491, 0.318